**Effects of one substituent, calculated (isolated molecules, 298.15 K, ±0.6 kcal/mol)**

**Bond dissociation enthalpy**

substituent    molecule                   product                            bond dissociation enthalpy (kcal/mol)
methyl         Cc1ccc(F)[nH]1             Cc1[c]cc(F)[nH]1 + [H]             119.4
hydroxymethyl  OCc1ccc(F)[nH]1            OCc1[c]cc(F)[nH]1 + [H]            119.4
H              Fc1ccc[nH]1                Fc1c[c]c[nH]1 + [H]                119.4
dimethylamino  CN(C)c1ccc(F)[nH]1         CN(C)c1[c]cc(F)[nH]1 + [H]         119.5
ethynyl        C#Cc1ccc(F)[nH]1           C#Cc1[c]cc(F)[nH]1 + [H]           120.2
cyano          N#Cc1ccc(F)[nH]1           N#Cc1[c]cc(F)[nH]1 + [H]           120.7
chloro         Fc1ccc(Cl)[nH]1            Fc1c[c]c(Cl)[nH]1 + [H]            120.8
nitro          O=[N+]([O-])c1ccc(F)[nH]1  O=[N+]([O-])c1[c]cc(F)[nH]1 + [H]  121.8

substituent      molecule                          product                                     bond dissociation enthalpy (kcal/mol)
amino            CC(=O)NCNC(=O)c1cccc(N)c1         [CH2]NC(C)=O + [NH]C(=O)c1cccc(N)c1         92.5
acetoxy          CC(=O)NCNC(=O)c1cccc(OC(C)=O)c1   [CH2]NC(C)=O + CC(=O)Oc1cccc(C([NH])=O)c1   92.6
hydroxy          CC(=O)NCNC(=O)c1cccc(O)c1         [CH2]NC(C)=O + [NH]C(=O)c1cccc(O)c1         92.7
vinyl            C=Cc1cccc(C(=O)NCNC(C)=O)c1       C=Cc1cccc(C([NH])=O)c1 + [CH2]NC(C)=O       92.7
ethyl            CCc1cccc(C(=O)NCNC(C)=O)c1        CCc1cccc(C([NH])=O)c1 + [CH2]NC(C)=O        92.8
methyl           CC(=O)NCNC(=O)c1cccc(C)c1         [CH2]NC(C)=O + Cc1cccc(C([NH])=O)c1         92.8
carbamoyl        CC(=O)NCNC(=O)c1cccc(C(N)=O)c1    [CH2]NC(C)=O + [NH]C(=O)c1cccc(C(N)=O)c1    92.9
trifluoromethyl  CC(=O)NCNC(=O)c1cccc(C(F)(F)F)c1  [CH2]NC(C)=O + [NH]C(=O)c1cccc(C(F)(F)F)c1  93.2

**Deprotonation enthalpy**

substituent      molecule                              product                                   deprotonation enthalpy (kcal/mol)
nitro            CC(=O)Oc1cccc(C(=O)NC[N+](=O)[O-])c1  CC(=O)Oc1cccc(C(=O)N[CH-][N+](=O)[O-])c1  341.0
formyl           CC(=O)Oc1cccc(C(=O)NCC=O)c1           CC(=O)Oc1cccc(C(=O)N[CH-]C=O)c1           345.4
acetyl           CC(=O)CNC(=O)c1cccc(OC(C)=O)c1        CC(=O)[CH-]NC(=O)c1cccc(OC(C)=O)c1        348.1
carboxy          CC(=O)Oc1cccc(C(=O)NCC(=O)O)c1        CC(=O)Oc1cccc(C(=O)N[CH-]C(=O)O)c1        351.8
methoxycarbonyl  COC(=O)CNC(=O)c1cccc(OC(C)=O)c1       COC(=O)[CH-]NC(=O)c1cccc(OC(C)=O)c1       354.9
cyano            CC(=O)Oc1cccc(C(=O)NCC#N)c1           CC(=O)Oc1cccc(C(=O)N[CH-]C#N)c1           357.1
methylsulfonyl   CC(=O)Oc1cccc(C(=O)NCS(C)(=O)=O)c1    CC(=O)Oc1cccc(C(=O)N[CH-]S(C)(=O)=O)c1    357.6
carbamoyl        CC(=O)Oc1cccc(C(=O)NCC(N)=O)c1        CC(=O)Oc1cccc(C(=O)N[CH-]C(N)=O)c1        357.7